## Effects of one substituent, computed (isolated molecules, 298.15 K, machine-learned potential, ±0.6 kcal/mol)

### Bond dissociation enthalpy

| substituent | molecule | product | bond dissociation enthalpy (kcal/mol) |
| --- | --- | --- | --- |
| propargyl | C#CCCc1cccc(C(C)C)c1 | C#CCCc1[c]c(C(C)C)ccc1 + [H] | 111.8 |
| benzyl | CC(C)c1cccc(CCc2ccccc2)c1 | CC(C)c1[c]c(CCc2ccccc2)ccc1 + [H] | 112.1 |
| aminomethyl | CC(C)c1cccc(CCN)c1 | CC(C)c1[c]c(CCN)ccc1 + [H] | 112.2 |
| trifluoromethyl | CC(C)c1cccc(CC(F)(F)F)c1 | CC(C)c1[c]c(CC(F)(F)F)ccc1 + [H] | 112.3 |
| chloro | CC(C)c1cccc(CCl)c1 | CC(C)c1[c]c(CCl)ccc1 + [H] | 112.4 |

### Imine formation with methylamine with CN

| substituent | molecule | product | reaction enthalpy (kcal/mol) |
| --- | --- | --- | --- |
| methylsulfonyl | CS(=O)(=O)CC(=O)CCl | CN=C(CCl)CS(C)(=O)=O + O | -3.3 |
| silyl | O=C(C[SiH3])CCl | CN=C(C[SiH3])CCl + O | -2.3 |
| benzyl | O=C(CCl)CCc1ccccc1 | CN=C(CCl)CCc1ccccc1 + O | -2.3 |
| acetoxy | CC(=O)OCC(=O)CCl | CN=C(CCl)COC(C)=O + O | -2.1 |
| aminomethyl | NCCC(=O)CCl | CN=C(CCl)CCN + O | -0.2 |

### Proton affinity

| substituent | molecule | product | proton affinity (kcal/mol) |
| --- | --- | --- | --- |
| 4-pyridyl | O=C=Cc1ccncc1 | [OH+]=C=Cc1ccncc1 | 155.6 |
| 4-chlorophenyl | O=C=Cc1ccc(Cl)cc1 | [OH+]=C=Cc1ccc(Cl)cc1 | 161.2 |
| phenyl | O=C=Cc1ccccc1 | [OH+]=C=Cc1ccccc1 | 163.7 |
| cyclopropyl | O=C=CC1CC1 | [OH+]=C=CC1CC1 | 165.8 |
| isopropyl | CC(C)C=C=O | CC(C)C=C=[OH+] | 167.4 |